Computed isomers of C6H7NO4 (isolated molecules, 298.15 K, ±0.9 kJ/mol)

isomer: enthalpy above the lowest of these (kJ/mol)
CC(=O)/C=N/OC(=O)CC=O: 0.0
CC(=O)/C=N\OC(=O)CC=O: 15.2